Conformers, computed (gas phase, atoms numbered as in the SMILES, hydrogens last, from a machine-learned potential, ±0.1 kcal/mol):

OCCc1cccc([C@@H](NO)[C@@]2(NO)CC[C@@H](C/C=N/O)C2)c1:

conformer: shape | energy above the lowest (kcal/mol)
1: H24-O1-C2-C3 -171°; O1-C2-C3-C4 -156°; C2-C3-C4-C5 -52°; C7-C8-C9-N10 -34°; C8-C9-N10-O11 -64°; hydrogen bond N10-H···O14 2.24 Å; hydrogen bond O21-H···O1 1.93 Å | 0.00
2: H24-O1-C2-C3 -43°; O1-C2-C3-C4 62°; C2-C3-C4-C5 -94°; C7-C8-C9-N10 -38°; C8-C9-N10-O11 -51°; hydrogen bond O21-H···O1 1.87 Å | 1.08
3: H24-O1-C2-C3 -59°; O1-C2-C3-C4 62°; C2-C3-C4-C5 -95°; C7-C8-C9-N10 111°; C8-C9-N10-O11 54°; hydrogen bond O11-H···O21 2.09 Å | 4.31
4: H24-O1-C2-C3 -59°; O1-C2-C3-C4 63°; C2-C3-C4-C5 85°; C7-C8-C9-N10 -31°; C8-C9-N10-O11 -66° | 4.76
5: H24-O1-C2-C3 176°; O1-C2-C3-C4 -66°; C2-C3-C4-C5 -86°; C7-C8-C9-N10 136°; C8-C9-N10-O11 67° | 6.92

OCCc1cccc([C@@H](NO)[C@@]2(NO)CC[C@@H](C/C=N\O)C2)c1:

1: H24-O1-C2-C3 55°; O1-C2-C3-C4 -62°; C2-C3-C4-C5 100°; C7-C8-C9-N10 135°; C8-C9-N10-O11 -158°; hydrogen bond O11-H···N20 2.11 Å | 0.00
2: H24-O1-C2-C3 -59°; O1-C2-C3-C4 63°; C2-C3-C4-C5 84°; C7-C8-C9-N10 -45°; C8-C9-N10-O11 -81° | 2.73
3: H24-O1-C2-C3 -166°; O1-C2-C3-C4 70°; C2-C3-C4-C5 99°; C7-C8-C9-N10 136°; C8-C9-N10-O11 -61° | 2.75
4: H24-O1-C2-C3 -179°; O1-C2-C3-C4 -176°; C2-C3-C4-C5 -13°; C7-C8-C9-N10 150°; C8-C9-N10-O11 -74° | 3.73
5: H24-O1-C2-C3 67°; O1-C2-C3-C4 75°; C2-C3-C4-C5 140°; C7-C8-C9-N10 -45°; C8-C9-N10-O11 -51°; hydrogen bond N10-H···O14 2.16 Å | 3.76

OCCc1cccc([C@@H](NO)[C@@]2(NO)CC[C@H](C/C=N\O)C2)c1:

1: H24-O1-C2-C3 60°; O1-C2-C3-C4 -58°; C2-C3-C4-C5 -81°; C7-C8-C9-N10 152°; C8-C9-N10-O11 -67° | 0.00
2: H24-O1-C2-C3 -63°; O1-C2-C3-C4 -178°; C2-C3-C4-C5 89°; C7-C8-C9-N10 146°; C8-C9-N10-O11 -77° | 1.09
3: H24-O1-C2-C3 65°; O1-C2-C3-C4 177°; C2-C3-C4-C5 98°; C7-C8-C9-N10 140°; C8-C9-N10-O11 -155°; hydrogen bond O14-H···O11 2.29 Å | 1.59
4: H24-O1-C2-C3 175°; O1-C2-C3-C4 -66°; C2-C3-C4-C5 88°; C7-C8-C9-N10 137°; C8-C9-N10-O11 75° | 3.26
5: H24-O1-C2-C3 -171°; O1-C2-C3-C4 68°; C2-C3-C4-C5 -81°; C7-C8-C9-N10 127°; C8-C9-N10-O11 85°; hydrogen bond N10-H···O14 2.22 Å; hydrogen bond N13-H···O11 2.25 Å | 4.09

OCCc1cccc(CO)n1:

1: H12-O1-C2-C3 -44°; O1-C2-C3-C4 69°; C2-C3-C4-C5 112°; C7-C8-C9-O10 171°; C8-C9-O10-H22 3°; hydrogen bond O1-H···N11 2.13 Å; hydrogen bond O10-H···N11 2.02 Å | 0.00
2: H12-O1-C2-C3 174°; O1-C2-C3-C4 -66°; C2-C3-C4-C5 106°; C7-C8-C9-O10 179°; C8-C9-O10-H22 1°; hydrogen bond O10-H···N11 1.97 Å | 0.75

OCCc1cccc(COB(O)O)c1:

1: H15-O1-C2-C3 -167°; O1-C2-C3-C4 63°; C2-C3-C4-C5 97°; C7-C8-C9-O10 -64°; C8-C9-O10-B11 -66° | 0.00
2: H15-O1-C2-C3 -60°; O1-C2-C3-C4 62°; C2-C3-C4-C5 -97°; C7-C8-C9-O10 104°; C8-C9-O10-B11 -180° | 2.19
3: H15-O1-C2-C3 -65°; O1-C2-C3-C4 -178°; C2-C3-C4-C5 87°; C7-C8-C9-O10 96°; C8-C9-O10-B11 -180° | 3.45
4: H15-O1-C2-C3 64°; O1-C2-C3-C4 178°; C2-C3-C4-C5 91°; C7-C8-C9-O10 60°; C8-C9-O10-B11 83° | 3.55
5: H15-O1-C2-C3 -173°; O1-C2-C3-C4 68°; C2-C3-C4-C5 -86°; C7-C8-C9-O10 127°; C8-C9-O10-B11 -82° | 3.77

OCCc1cccc(/N=C\c2cccnc2)c1:

1: H18-O1-C2-C3 89°; O1-C2-C3-C4 -67°; C2-C3-C4-C5 -82°; C7-C8-N9-C10 122°; N9-C10-C11-C12 147°; hydrogen bond O1-H···N15 2.27 Å | 0.00
2: H18-O1-C2-C3 51°; O1-C2-C3-C4 -61°; C2-C3-C4-C5 98°; C7-C8-N9-C10 -120°; N9-C10-C11-C12 30° | 0.72
3: H18-O1-C2-C3 59°; O1-C2-C3-C4 -63°; C2-C3-C4-C5 95°; C7-C8-N9-C10 115°; N9-C10-C11-C12 -23° | 1.16
4: H18-O1-C2-C3 61°; O1-C2-C3-C4 -63°; C2-C3-C4-C5 -86°; C7-C8-N9-C10 -116°; N9-C10-C11-C12 24° | 1.22
5: H18-O1-C2-C3 58°; O1-C2-C3-C4 -62°; C2-C3-C4-C5 94°; C7-C8-N9-C10 120°; N9-C10-C11-C12 151° | 1.88